Computed reaction enthalpies from bond strengths (gas phase, 298.15 K, bond dissociation enthalpies in kJ/mol, ±2 kJ/mol)

CC(C)c1ccc(C=O)nn1 + O → O=Cc1ccc(O)nn1 + CCC
Broken: C-C in CC(C)c1ccc(C=O)nn1 420.9, O-H in O 496.4
Formed: C-O in O=Cc1ccc(O)nn1 489.9, C-H in CCC 411.8
ΔH = 917.3 - 901.7 = 15.6 kJ/mol